Reaction enthalpies from bond strengths, calculated (isolated molecules, 298.15 K, bond dissociation enthalpies in kJ/mol, machine-learned potential, ±2 kJ/mol):

N#CC(N)(O)CC=O + hydrogen peroxide, OO -> hydroxylamine, NO + N#CC(O)(O)CC=O
Broken: N-C in N#CC(N)(O)CC=O 329.1, O-O in hydrogen peroxide, OO 209.5
Formed: N-O in hydroxylamine, NO 265.9, C-O in N#CC(O)(O)CC=O 368.4
ΔH = 538.6 - 634.3 = -95.7 kJ/mol

CSCC(=O)NO + hydrogen, [H][H] -> hydroxylamine, NO + CSCC=O
Broken: N-C in CSCC(=O)NO 330.7, H-H in hydrogen, [H][H] 435.4
Formed: N-H in hydroxylamine, NO 354.8, C-H in CSCC=O 376.7
ΔH = 766.1 - 731.5 = 34.6 kJ/mol

O=CCC=NCCl + chlorine, ClCl -> O=CCl + ClCC=NCCl
Broken: C-C in O=CCC=NCCl 287.5, Cl-Cl in chlorine, ClCl 242.0
Formed: C-Cl in O=CCl 347.1, C-Cl in ClCC=NCCl 287.6
ΔH = 529.5 - 634.7 = -105.2 kJ/mol